Bracelet cut from silicon carbide, C40H102Si38, heated, 1.5 ps at each temperature, calculated

temperature (K): 300, 700, 1100, 1600, 2200
bonds left from before heating: 100%, 100%, 100%, 100%, 100%
pieces: 1, 1, 1, 1, 1
outcome: holds its shape, holds its shape, holds its shape, holds its shape, bends but holds